Computed electron affinities of radicals (gas phase, 298.15 K, ±0.02 eV):

| radical | anion | electron affinity (eV) |
| --- | --- | --- |
| CCc1ccc2ccc([S])nc2c1 | CCc1ccc2ccc([S-])nc2c1 | 2.787 |
| [CH2]C(=O)Nc1ccc2ccc(C3CC3)cc2n1 | [CH2-]C(=O)Nc1ccc2ccc(C3CC3)cc2n1 | 2.164 |
| CC(=O)[N]c1ccc2ccc(C3CC3)cc2n1 | CC(=O)[N-]c1ccc2ccc(C3CC3)cc2n1 | 3.017 |
| [O]C(=O)C1CC2CCCC1C2 | O=C([O-])C1CC2CCCC1C2 | 3.392 |
| O=C(O)[C]1CC2CCCC1C2 | O=C(O)[C-]1CC2CCCC1C2 | 1.534 |
| [O-][O+]=C[CH]CO | [O-][O+]=C[CH-]CO | 2.062 |